Computed bonds broken and formed (isolated molecules, 298.15 K, bond dissociation enthalpies in kJ/mol, from a machine-learned potential, ±2 kJ/mol)

C=CCCS(=O)(=O)C=C + ammonia (N) -> C=CCN + C=CS(C)(=O)=O; broken C-C in C=CCCS(=O)(=O)C=C 326, N-H in ammonia (N) 449; formed C-N in C=CCN 297, C-H in C=CS(C)(=O)=O 436; ΔH 775 - 733 = 42 kJ/mol

C=CC(N=C=O)OC(C)=O + chloromethane (CCl) -> methane (C) + C=CC(Cl)(N=C=O)OC(C)=O; broken H-C in C=CC(N=C=O)OC(C)=O 347, C-Cl in chloromethane (CCl) 350; formed H-C in methane (C) 438, C-Cl in C=CC(Cl)(N=C=O)OC(C)=O 267; ΔH 697 - 705 = -8 kJ/mol